## Bond lengths and angles, computed (isolated molecules, atoms numbered as in the SMILES, hydrogens last)

### CCO[C@H]1C[C@H](CCCc2nonc2NO)OCS1

bond: length (Å)
- C1-C2: 1.508
- C2-O3: 1.422
- O3-C4: 1.400
- C4-C5: 1.521
- C5-C6: 1.524
- C6-C7: 1.520
- C7-C8: 1.528
- C8-C9: 1.530
- C9-C10: 1.493
- C10:N11: 1.300
- N11:O12: 1.367
- O12:N13: 1.381
- N13:C14: 1.299
- C14-N15: 1.392
- N15-O16: 1.420
- C6-O17: 1.433
- O17-C18: 1.404
- C18-S19: 1.812
- S19-C4: 1.832
- C14:C10: 1.428

angle: value (degrees)
- C1-C2-O3: 107.9
- C2-O3-C4: 113.8
- O3-C4-C5: 107.7
- O3-C4-S19: 113.1
- C5-C4-S19: 110.4
- C4-C5-C6: 113.2
- C5-C6-C7: 113.8
- C5-C6-O17: 111.2
- C7-C6-O17: 107.4
- C6-C7-C8: 117.2
- C7-C8-C9: 115.7
- C8-C9-C10: 113.5
- C9-C10-N11: 123.6
- C9-C10-C14: 128.7

### CCO[C@H]1C[C@H](CCO)NC[C@H]1Cl

bond: length (Å)
- C1-C2: 1.508
- C2-O3: 1.416
- O3-C4: 1.412
- C4-C5: 1.529
- C5-C6: 1.528
- C6-C7: 1.523
- C7-C8: 1.525
- C8-O9: 1.415
- C6-N10: 1.468
- N10-C11: 1.460
- C11-C12: 1.522
- C12-Cl13: 1.786
- C12-C4: 1.520

angle: value (degrees)
- C1-C2-O3: 108.0
- C2-O3-C4: 113.3
- O3-C4-C5: 110.7
- O3-C4-C12: 108.2
- C5-C4-C12: 108.4
- C4-C5-C6: 111.0
- C5-C6-C7: 111.4
- C5-C6-N10: 112.8
- C7-C6-N10: 110.2
- C6-C7-C8: 113.0
- C7-C8-O9: 112.6
- C6-N10-C11: 112.6
- N10-C11-C12: 111.6
- C11-C12-Cl13: 110.4